Geometry of O=C[C@@H]1CCC(=O)[C@@H](C=O)C1, C8H10O3 (computed, isolated molecules, Å, at the energy minimum)

21
O=C[C@@H]1CCC(=O)[C@@H](C=O)C1
C -0.3074 1.0330 -1.1483
H 2.0743 -2.3807 0.7730
C -1.1617 2.1425 0.9420
C 0.3521 -1.4060 -1.0879
H -1.7971 -0.4618 0.6383
O 0.3835 -2.4243 -1.7398
C -0.2961 1.0514 0.3705
H -0.0223 2.0067 -1.5427
H 0.7189 1.2363 0.7413
C -0.7588 -0.2962 0.9343
O -1.8243 2.9044 0.2812
H 1.6641 0.2063 -1.3874
C 0.6368 -0.0463 -1.6751
C 0.0893 -1.4541 0.4184
C 1.4379 -1.5443 1.1087
H -1.3250 0.8441 -1.4964
H -0.7197 -0.2855 2.0244
H -0.3963 -2.4172 0.5951
H -1.1682 2.2049 2.0461
H 0.6093 -0.1337 -2.7588
O 1.8106 -0.7797 1.9631

Rotational constants (GHz): 1.670, 0.847, 0.648